**Conformers (computed, isolated molecules, atoms numbered as in the SMILES, hydrogens last, from a machine-learned potential, ±0.4 kJ/mol)**

**CC(=O)N[N@]1C[C@H]1c1ccc(C#N)cc1**

conformer: shape | relative energy (kJ/mol)
- 1: C1-C2-N4-N5 180°; C2-N4-N5-C6 35°; C6-C7-C8-C9 49° | 0.00
- 2: C1-C2-N4-N5 -163°; C2-N4-N5-C6 -73°; C6-C7-C8-C9 -132° | 2.05
- 3: C1-C2-N4-N5 -165°; C2-N4-N5-C6 -72°; C6-C7-C8-C9 47° | 2.14
- 4: C1-C2-N4-N5 165°; C2-N4-N5-C6 142°; C6-C7-C8-C9 -55° | 3.14

**N#CCCC(=N)C=O**

- 1: C2-C3-C4-C5 -180°; C3-C4-C5-N6 1°; C4-C5-C7-O8 0° | 0.00
- 2: C2-C3-C4-C5 64°; C3-C4-C5-N6 -100°; C4-C5-C7-O8 -1° | 0.42
- 3: C2-C3-C4-C5 178°; C3-C4-C5-N6 -109°; C4-C5-C7-O8 0° | 3.24
- 4: C2-C3-C4-C5 180°; C3-C4-C5-N6 0°; C4-C5-C7-O8 180° | 4.17
- 5: C2-C3-C4-C5 57°; C3-C4-C5-N6 -116°; C4-C5-C7-O8 4° | 5.13

**C=CC[C@H]1C[C@@H]1OC(F)(F)F**

- 1: C1-C2-C3-C4 4°; C2-C3-C4-C5 -152°; C5-C6-O7-C8 85°; C6-O7-C8-F9 175° | 0.00
- 2: C1-C2-C3-C4 121°; C2-C3-C4-C5 -152°; C5-C6-O7-C8 -154°; C6-O7-C8-F9 -176° | 0.68
- 3: C1-C2-C3-C4 -1°; C2-C3-C4-C5 83°; C5-C6-O7-C8 -155°; C6-O7-C8-F9 -178° | 0.71
- 4: C1-C2-C3-C4 120°; C2-C3-C4-C5 81°; C5-C6-O7-C8 -155°; C6-O7-C8-F9 -177° | 0.78
- 5: C1-C2-C3-C4 -119°; C2-C3-C4-C5 80°; C5-C6-O7-C8 -154°; C6-O7-C8-F9 -177° | 1.19

**COCNCC(F)(F)F**

- 1: C1-O2-C3-N4 180°; O2-C3-N4-C5 -60°; C3-N4-C5-C6 -165°; N4-C5-C6-F7 -57° | 0.00
- 2: C1-O2-C3-N4 68°; O2-C3-N4-C5 53°; C3-N4-C5-C6 170°; N4-C5-C6-F7 176° | 0.34
- 3: C1-O2-C3-N4 -69°; O2-C3-N4-C5 155°; C3-N4-C5-C6 70°; N4-C5-C6-F7 57° | 5.96
- 4: C1-O2-C3-N4 -174°; O2-C3-N4-C5 80°; C3-N4-C5-C6 -65°; N4-C5-C6-F7 -167° | 8.08
- 5: C1-O2-C3-N4 -70°; O2-C3-N4-C5 173°; C3-N4-C5-C6 -171°; N4-C5-C6-F7 -57° | 10.64

**CC#C/C=C/[C@H](C=O)CF**

- 1: C4-C5-C6-C7 -111°; C5-C6-C7-O8 -119°; C5-C6-C9-F10 -64° | 0.00
- 2: C4-C5-C6-C7 -107°; C5-C6-C7-O8 -146°; C5-C6-C9-F10 54° | 2.15
- 3: C4-C5-C6-C7 -113°; C5-C6-C7-O8 143°; C5-C6-C9-F10 62° | 3.36
- 4: C4-C5-C6-C7 -136°; C5-C6-C7-O8 -13°; C5-C6-C9-F10 -180° | 3.67
- 5: C4-C5-C6-C7 -118°; C5-C6-C7-O8 151°; C5-C6-C9-F10 -60° | 7.20

**CC#C/C=C\[C@H](C=O)CF**

- 1: C4-C5-C6-C7 -88°; C5-C6-C7-O8 -122°; C5-C6-C9-F10 -62° | 0.00
- 2: C4-C5-C6-C7 -86°; C5-C6-C7-O8 -123°; C5-C6-C9-F10 -61° | 0.00
- 3: C4-C5-C6-C7 -79°; C5-C6-C7-O8 -146°; C5-C6-C9-F10 54° | 0.48
- 4: C4-C5-C6-C7 45°; C5-C6-C7-O8 -146°; C5-C6-C9-F10 -62° | 0.96
- 5: C4-C5-C6-C7 -152°; C5-C6-C7-O8 7°; C5-C6-C9-F10 64° | 2.73